**Conformers, computed (isolated molecules, atoms numbered as in the SMILES, hydrogens last, ±0.1 kcal/mol)**

CS/C=C/[C@@H]1C[C@H](C(C)(C)CC(=O)O)N(CO)C1

conformer: shape, energy above the lowest (kcal/mol)
1: C1-S2-C3-C4 141°; C3-C4-C5-C6 125°; C6-C7-C8-C9 -66°; C7-C8-C11-C12 -63°; C8-C11-C12-O13 74°; hydrogen bond O17-H···O13 2.24 Å, 0.00
2: C1-S2-C3-C4 1°; C3-C4-C5-C6 -124°; C6-C7-C8-C9 64°; C7-C8-C11-C12 78°; C8-C11-C12-O13 62°, 1.02
3: C1-S2-C3-C4 1°; C3-C4-C5-C6 127°; C6-C7-C8-C9 -62°; C7-C8-C11-C12 -180°; C8-C11-C12-O13 -82°, 1.90
4: C1-S2-C3-C4 145°; C3-C4-C5-C6 -119°; C6-C7-C8-C9 57°; C7-C8-C11-C12 177°; C8-C11-C12-O13 77°, 2.03
5: C1-S2-C3-C4 -144°; C3-C4-C5-C6 -12°; C6-C7-C8-C9 -60°; C7-C8-C11-C12 66°; C8-C11-C12-O13 -119°, 3.37

CS/C=C/[C@@H]1CS[C@H](C)[C@@](O)(CO)[C@@H]1O

1: C1-S2-C3-C4 -145°; C3-C4-C5-C6 -7°; C8-C10-O11-H28 -50°; C8-C10-C12-O13 65°; C10-C12-O13-H31 86°; C4 on C5 axial; C9 on C8 equatorial; O11 on C10 axial; C12 on C10 equatorial; O15 on C14 equatorial, 0.00
2: C1-S2-C3-C4 1°; C3-C4-C5-C6 -111°; C8-C10-O11-H28 -26°; C8-C10-C12-O13 54°; C10-C12-O13-H31 168°; hydrogen bond O15-H···O11 1.92 Å, 0.56
3: C1-S2-C3-C4 -147°; C3-C4-C5-C6 -5°; C8-C10-O11-H28 -49°; C8-C10-C12-O13 -78°; C10-C12-O13-H31 -43°; C4 on C5 axial; C9 on C8 equatorial; O11 on C10 axial; C12 on C10 equatorial; O15 on C14 equatorial; hydrogen bond O13-H···O11 2.12 Å; hydrogen bond O15-H···O11 2.30 Å, 0.86
4: C1-S2-C3-C4 146°; C3-C4-C5-C6 -109°; C8-C10-O11-H28 -26°; C8-C10-C12-O13 54°; C10-C12-O13-H31 165°; hydrogen bond O15-H···O11 1.93 Å, 2.42
5: C1-S2-C3-C4 -146°; C3-C4-C5-C6 -13°; C8-C10-O11-H28 -55°; C8-C10-C12-O13 55°; C10-C12-O13-H31 165°; C4 on C5 axial; C9 on C8 equatorial; O11 on C10 axial; C12 on C10 equatorial; O15 on C14 equatorial, 3.23

CS/C=C/[C@@H]1CS[C@H](C)[C@](O)(CO)[C@H]1O

1: C1-S2-C3-C4 147°; C3-C4-C5-C6 2°; C8-C10-O11-H28 38°; C8-C10-C12-O13 -87°; C10-C12-O13-H31 -75°; C4 on C5 equatorial; C9 on C8 axial; O11 on C10 axial; C12 on C10 equatorial; O15 on C14 equatorial; hydrogen bond O15-H···O11 2.30 Å, 0.00
2: C1-S2-C3-C4 -177°; C3-C4-C5-C6 -124°; C8-C10-O11-H28 98°; C8-C10-C12-O13 173°; C10-C12-O13-H31 -49°; hydrogen bond O11-H···O15 1.87 Å; hydrogen bond O13-H···O11 2.18 Å, 3.81
3: C1-S2-C3-C4 153°; C3-C4-C5-C6 -126°; C8-C10-O11-H28 -71°; C8-C10-C12-O13 56°; C10-C12-O13-H31 158°; C4 on C5 equatorial; C9 on C8 axial; O11 on C10 axial; C12 on C10 equatorial; O15 on C14 equatorial, 4.04
4: C1-S2-C3-C4 -176°; C3-C4-C5-C6 28°; C8-C10-O11-H28 -148°; C8-C10-C12-O13 161°; C10-C12-O13-H31 66°; hydrogen bond O11-H···O13 2.02 Å; hydrogen bond O13-H···O15 1.96 Å, 5.61
5: C1-S2-C3-C4 173°; C3-C4-C5-C6 -124°; C8-C10-O11-H28 172°; C8-C10-C12-O13 56°; C10-C12-O13-H31 50°, 5.94